Reaction energies (computed, isolated molecules, 298.15 K, ±1.8 to 4 kJ/mol)

| reaction | reaction enthalpy (kJ/mol) | Gibbs energy of reaction (kJ/mol) | log10 K |
| --- | --- | --- | --- |
| CC(C)C=[O+][O-] + ClCl ⇌ CC(C=[O+][O-])CCl + Cl | -113 | -111 | 19.5 |
| CC(C)C=[O+][O-] + C ⇌ CC=[O+][O-] + CCC | 12 | 5 | -0.9 |
| CC(C)C=[O+][O-] + ClCl ⇌ CC(C)(Cl)C=[O+][O-] + Cl | -118 | -114 | 19.9 |
| CC(C)C=[O+][O-] + C ⇌ CC + CCC=[O+][O-] | 14 | 9 | -1.7 |
| CC(=O)OC(C)C1CC1 + [H][H] ⇌ CC(=O)OC(C)C(C)C | -155 | -122 | 21.4 |
| CC(=O)OC(C)C1CC1 + ClCl ⇌ CC(=O)OC(C)C1CC1Cl + Cl | -116 | -114 | 20.0 |
| CC(=O)OC(C)C1CC1 + O ⇌ CC(=O)O + CC(O)C1CC1 | 15 | 10 | -1.7 |
| CC(=O)OC(C)C1CC1 + C ⇌ CC1CC1 + CCOC(C)=O | 28 | 18 | -3.1 |
| C#CCC[SiH2]N + ClCl ⇌ C#CCC(Cl)[SiH2]N + Cl | -120 | -121 | 21.2 |
| C#CCC[SiH2]N + C ⇌ C#C + CCC[SiH2]N | 32 | 29 | -5.1 |
| C#CCC[SiH2]N + C ⇌ C#CCC + C[SiH2]N | 1 | -9 | 1.5 |
| C#CCC[SiH2]N + [H][H] ⇌ C=CCC[SiH2]N | -167 | -130 | 22.8 |
| CCC(=O)OCc1ccccc1 + ClCl ⇌ CCC(=O)OCc1cccc(Cl)c1 + Cl | -123 | -120 | 21.0 |
| CCC(=O)OCc1ccccc1 + ClCl ⇌ CCC(=O)OCc1ccc(Cl)cc1 + Cl | -123 | -121 | 21.2 |
| CCC(=O)OCc1ccccc1 + ClCl ⇌ CC(Cl)C(=O)OCc1ccccc1 + Cl | -111 | -106 | 18.5 |
| CCC(=O)OCc1ccccc1 + O[N+](=O)[O-] ⇌ CCC(=O)OCc1cccc([N+](=O)[O-])c1 + O | -128 | -121 | 21.2 |
| C=CC(OC(=O)Cc1ccc(OC)cc1)SC + ClCl ⇌ C=CC(OC(=O)Cc1ccc(OC)c(Cl)c1)SC + Cl | -115 | -113 | 19.7 |
| C=CC(OC(=O)Cc1ccc(OC)cc1)SC + O[N+](=O)[O-] ⇌ C=CC(OC(=O)Cc1ccc(OC)c([N+](=O)[O-])c1)SC + O | -98 | -93 | 16.2 |
| C=CC(OC(=O)Cc1ccc(OC)cc1)SC + C=CC=C ⇌ COc1ccc(CC(=O)OC(SC)C2CC=CCC2)cc1 | -170 | -106 | 18.6 |
| C=CC(OC(=O)Cc1ccc(OC)cc1)SC + ClCl ⇌ C=CC(OC(=O)Cc1ccc(OCCl)cc1)SC + Cl | -123 | -120 | 21.0 |
| CC(=O)CCC(C(=O)O)c1ccccc1 + NO ⇌ CC(CCC(C(=O)O)c1ccccc1)=NO + O | -42 | -33 | 5.8 |
| CC(=O)CCC(C(=O)O)c1ccccc1 + ClCl ⇌ CC(=O)CCC(C(=O)O)c1cccc(Cl)c1 + Cl | -123 | -120 | 21.0 |
| CC(=O)CCC(C(=O)O)c1ccccc1 + CN ⇌ CN=C(C)CCC(C(=O)O)c1ccccc1 + O | 1 | 8 | -1.3 |
| CC(=O)CCC(C(=O)O)c1ccccc1 + ClCl ⇌ CC(=O)CCC(C(=O)O)c1ccc(Cl)cc1 + Cl | -123 | -120 | 21.1 |
| O=C1CCCCC1c1ccccc1 + O[N+](=O)[O-] ⇌ O=C1CCCCC1c1cccc([N+](=O)[O-])c1 + O | -131 | -124 | 21.7 |
| O=C1CCCCC1c1ccccc1 + ClCl ⇌ O=C1CCCCC1c1ccc(Cl)cc1 + Cl | -124 | -122 | 21.3 |
| O=C1CCCCC1c1ccccc1 + O ⇌ OC1(O)CCCCC1c1ccccc1 | -37 | 14 | -2.5 |
| O=C1CCCCC1c1ccccc1 + ClCl ⇌ O=C1CCCCC1c1ccccc1Cl + Cl | -124 | -120 | 21.1 |
| O=C(CCO)c1cccc(S)c1 + ClCl ⇌ O=C(CCO)c1ccc(Cl)c(S)c1 + Cl | -121 | -117 | 20.5 |
| O=C(CCO)c1cccc(S)c1 + [H][H] ⇌ OCCC(O)c1cccc(S)c1 | -50 | -15 | 2.6 |
| O=C(CCO)c1cccc(S)c1 + ClCl ⇌ O=C(CCO)c1cc(S)ccc1Cl + Cl | -102 | -99 | 17.4 |
| O=C(CCO)c1cccc(S)c1 + ClCl ⇌ O=C(CC(O)Cl)c1cccc(S)c1 + Cl | -138 | -133 | 23.3 |